Calculated electron affinities of radicals (gas phase, 298.15 K, from a machine-learned potential, ±0.02 eV):

radical: anion; electron affinity (eV)
[CH2]C(=O)ONC(=O)NCc1ccccc1: [CH2-]C(=O)ONC(=O)NCc1ccccc1; 2.707
CC(=O)O[N]C(=O)NCc1ccccc1: CC(=O)O[N-]C(=O)NCc1ccccc1; 2.855
CC(=O)ONC(=O)[N]Cc1ccccc1: CC(=O)ONC(=O)[N-]Cc1ccccc1; 3.146
N[C](N)C(=O)NCO: N[C-](N)C(=O)NCO; 1.016
NC(N)C(=O)[N]CO: NC(N)C(=O)[N-]CO; 3.331
NC(N)C(=O)NC[O]: NC(N)C(=O)NC[O-]; 2.612